**Enthalpies of homolysis (calculated, gas phase, 298.15 K, some bonds left out, machine-learned potential, ±0.5 kcal/mol)**

O=CC(S)c1ccoc1

bond  radicals formed         enthalpy of homolysis (kcal/mol)
C-H   O=CC(S)c1[c]coc1 + [H]  120.2
C-H   O=CC(S)c1[c]occ1 + [H]  120.2
C-H   O=CC(S)c1c[c]oc1 + [H]  120.0
C-H   O=[C]C(S)c1ccoc1 + [H]  90.7
C-C   O=C[CH]S + [c]1ccoc1    89.6
S-H   O=CC([S])c1ccoc1 + [H]  88.0
C-H   O=C[C](S)c1ccoc1 + [H]  73.3
C-C   [CH]=O + S[CH]c1ccoc1   68.0
C-S   O=C[CH]c1ccoc1 + [SH]   54.0

O=CC1(B(O)O)CS1

bond  radicals formed           enthalpy of homolysis (kcal/mol)
B-O   O=CC1([B]O)CS1 + [OH]     146.5
O-H   [O]B(O)C1(C=O)CS1 + [H]   112.1
C-H   O=CC1(B(O)O)[CH]S1 + [H]  102.5
C-B   O=C[C]1CS1 + O[B]O        97.3
C-H   O=[C]C1(B(O)O)CS1 + [H]   88.1
C-C   [CH]=O + OB(O)[C]1CS1     75.3

O=CC1(Cl)CCCC1

bond  radicals formed          enthalpy of homolysis (kcal/mol)
C-H   O=CC1(Cl)C[CH]CC1 + [H]  97.1
C-H   O=CC1(Cl)[CH]CCC1 + [H]  95.4
C-H   O=[C]C1(Cl)CCCC1 + [H]   91.4
C-C   [CH]=O + Cl[C]1CCCC1     78.3
C-Cl  O=C[C]1CCCC1 + [Cl]      71.5

O=CC1(O)CCCCO1

bond  radicals formed          enthalpy of homolysis (kcal/mol)
O-H   [O]C1(C=O)CCCCO1 + [H]   106.6
C-H   O=CC1(O)[CH]CCCO1 + [H]  101.3
C-H   O=CC1(O)CC[CH]CO1 + [H]  100.3
C-H   O=CC1(O)C[CH]CCO1 + [H]  99.8
C-H   O=CC1(O)CCC[CH]O1 + [H]  97.8
C-H   O=[C]C1(O)CCCCO1 + [H]   91.9
C-C   [CH]=O + O[C]1CCCCO1     79.1